## Reaction energies (calculated, gas phase, 298.15 K, from a machine-learned potential, ±3 kJ/mol)

reaction: type; heat of reaction (kJ/mol); Gibbs energy of reaction (kJ/mol)
O=C(O)CCC1CO1 + methane, C -> CCCC1CO1 + formic acid, O=CO: exchange of groups with methane; 43; 35
O=C(O)CCC1CO1 + chlorine, ClCl -> O=C(O)C(Cl)CC1CO1 + hydrogen chloride, Cl: chlorination of a saturated carbon; -106; -103
O=C(O)CCC1CO1 + chlorine, ClCl -> O=C(O)CC(Cl)C1CO1 + hydrogen chloride, Cl: chlorination of a saturated carbon; -120; -118
O=C(O)CCC1CO1 + methylamine, CN -> CNC(=O)CCC1CO1 + water, O: condensation of the acid with methylamine; -27; -25
O=C(O)CCCCF -> CCCCF + carbon dioxide, O=C=O: loss of carbon dioxide; -25; -70
O=C(O)CCCCF + methylamine, CN -> CNC(=O)CCCCF + water, O: condensation of the acid with methylamine; -23; -21
O=C(O)CCCCF + methane, C -> CCCCCF + formic acid, O=CO: exchange of groups with methane; 43; 34
O=C(O)CCCCF + chlorine, ClCl -> O=C(O)C(Cl)CCCF + hydrogen chloride, Cl: chlorination of a saturated carbon; -106; -100
O=C(O)CCCCc1ccccc1 + methanol, CO -> COC(=O)CCCCc1ccccc1 + water, O: esterification with methanol; -19; -15
O=C(O)CCCCc1ccccc1 + methane, C -> propionic acid, CCC(=O)O + CCCc1ccccc1: exchange of groups with methane; 12; -1
O=C(O)CCCCc1ccccc1 + methylamine, CN -> CNC(=O)CCCCc1ccccc1 + water, O: condensation of the acid with methylamine; -26; -23
O=C(O)CCCCc1ccccc1 -> CCCCc1ccccc1 + carbon dioxide, O=C=O: loss of carbon dioxide; -26; -73